## Bonds broken and formed, calculated (gas phase, 298.15 K, bond dissociation enthalpies in kJ/mol, from a machine-learned potential, ±2 kJ/mol)

CC(C)(C)c1cocc1[N+](=O)[O-] + hydrogen sulfide, S -> CC(C)(C)S + O=[N+]([O-])c1ccoc1
Broken: C-C in CC(C)(C)c1cocc1[N+](=O)[O-] 452.7, S-H in hydrogen sulfide, S 380.5
Formed: C-S in CC(C)(C)S 305.4, C-H in O=[N+]([O-])c1ccoc1 513.5
ΔH = 833.2 - 818.9 = 14.3 kJ/mol

CC(C)c1cocc1-c1ccccc1 + hydrogen, [H][H] -> CCc1cocc1-c1ccccc1 + methane, C
Broken: C-C in CC(C)c1cocc1-c1ccccc1 320.8, H-H in hydrogen, [H][H] 435.4
Formed: C-H in CCc1cocc1-c1ccccc1 369.0, C-H in methane, C 438.0
ΔH = 756.2 - 807.0 = -50.8 kJ/mol